# Reaction enthalpies from bond strengths, calculated (isolated molecules, 298.15 K, bond dissociation enthalpies in kJ/mol, machine-learned potential, ±2 kJ/mol)

COC(O)C(=O)CC(C)(C)C + Cl → COC(O)C(=O)CCl + CC(C)C; broken C-C in COC(O)C(=O)CC(C)(C)C 336.0, Cl-H in Cl 431.1; formed C-Cl in COC(O)C(=O)CCl 313.2, C-H in CC(C)C 404.9; ΔH 767.1 - 718.1 = 49.0 kJ/mol